Reaction thermochemistry (computed, gas phase, 298.15 K, ±4 kJ/mol)

reaction: type, reaction enthalpy (kJ/mol)
CC(C)CC(=O)OCCc1ccccc1 + ClCl (chlorine) -> CC(C)CC(=O)OCCc1ccccc1Cl + Cl (hydrogen chloride): chlorination of the aromatic ring, -123
CC(C)CC(=O)OCCc1ccccc1 + ClCl (chlorine) -> CC(C)C(Cl)C(=O)OCCc1ccccc1 + Cl (hydrogen chloride): chlorination of a saturated carbon, -109
CC(C)CC(=O)OCCc1ccccc1 + O (water) -> CC(C)CC(=O)O + OCCc1ccccc1 ((2-hydroxyethyl)benzene): hydrolysis of the C(=O)-O bond, 18
CC(C)CC(=O)OCCc1ccccc1 + O[N+](=O)[O-] (nitric acid) -> CC(C)CC(=O)OCCc1ccc([N+](=O)[O-])cc1 + O (water): nitration of the aromatic ring with nitric acid, -129
C#CC(C)CCCl + C (methane) -> C#C (acetylene) + CC(C)CCCl: exchange of groups with methane, 31
C#CC(C)CCCl + O (water) -> C#CC(C)CCO + Cl (hydrogen chloride): exchange of chlorine for hydroxyl, 27
C#CC(C)CCCl + C (methane) -> C#CCCCCl + CC (ethane): exchange of groups with methane, 17
C#CC(C)CCCl + ClCl (chlorine) -> C#CC(C)CC(Cl)Cl + Cl (hydrogen chloride): chlorination of a saturated carbon, -114
COC(=O)c1cccc(C(=O)OCC(=O)O)c1 + O (water) -> CO (methanol) + O=C(O)COC(=O)c1cccc(C(=O)O)c1: hydrolysis of the C(=O)-O bond, 21
COC(=O)c1cccc(C(=O)OCC(=O)O)c1 + ClCl (chlorine) -> COC(=O)c1cc(C(=O)OCC(=O)O)ccc1Cl + Cl (hydrogen chloride): chlorination of the aromatic ring, -100
COC(=O)c1cccc(C(=O)OCC(=O)O)c1 + C (methane) -> COC(=O)c1cccc(C)c1 + O=COCC(=O)O: exchange of groups with methane, 41
COC(=O)c1cccc(C(=O)OCC(=O)O)c1 + O (water) -> COC(=O)c1cccc(C(=O)O)c1 + O=C(O)CO: hydrolysis of the C(=O)-O bond, 5